**Computed reaction energies (isolated molecules, 298.15 K, ±3 kJ/mol)**

reaction	type	heat of reaction (kJ/mol)	Gibbs energy of reaction (kJ/mol)
NC1CCCC(F)O1 + chlorine (ClCl) → NC1CCCC(F)(Cl)O1 + hydrogen chloride (Cl)	chlorination of a saturated carbon	-135	-131
O=CC1CNC(=O)C1 + hydrogen cyanide (C#N) → N#CC(O)C1CNC(=O)C1	addition of hydrogen cyanide to the carbonyl group	-58	-11
N#Cc1nc(S)cs1 + chlorine (ClCl) → N#Cc1nc(S)c(Cl)s1 + hydrogen chloride (Cl)	chlorination of the aromatic ring	-100	-97
O=Cc1ccccc1F + methylamine (CN) → CN=Cc1ccccc1F + water (O)	imine formation with methylamine	-26	-20
CC=C=CC(N)=O + 1,3-butadiene (C=CC=C) → CC1CC=CCC1=CC(N)=O	Diels-Alder reaction with 1,3-butadiene	-209	-144
Cc1coc(F)n1 + nitric acid (O[N+](=O)[O-]) → Cc1nc(F)oc1[N+](=O)[O-] + water (O)	nitration of the aromatic ring with nitric acid	-94	-90
C=CC(O)C=CC=O + bromine (BrBr) → C=CC(O)C(Br)C(Br)C=O	addition of bromine to the C=C bond	-98	-50
c1cc(C2CC2)[nH]n1 + hydrogen ([H][H]) → CC(C)c1ccn[nH]1	opening of the three-membered ring with hydrogen	-155	-122